Geometry (calculated, isolated molecules, Å, at the energy minimum)

**CC#C[C@@H]1C=C[C@H](C(=O)OC)C=C1, C11H12O2**

25
CC#C[C@@H]1C=C[C@H](C(=O)OC)C=C1
O -2.6213 0.0346 -1.1583
H -2.8561 -2.3170 -2.2142
C 1.5295 0.4090 2.0757
H 1.0191 -0.8971 -2.1078
C 0.2848 1.8731 0.5573
C 1.6725 -0.0051 -0.3314
H 2.4427 -0.5530 5.0106
H 0.0792 2.6027 1.3292
H -1.4283 2.3693 -0.5310
C 1.5263 -0.1149 3.1622
C -0.3461 0.7612 -1.5825
C 1.5210 1.0352 0.7455
C -0.5460 1.7471 -0.4737
C -2.6024 -1.7271 -3.0907
C 0.8458 -0.1291 -1.3668
O -1.4548 -0.9127 -2.8249
H -3.4525 -1.1050 -3.3581
H 2.3939 1.6979 0.7009
H 0.6892 -0.3774 5.0772
H 1.4025 -1.8297 4.3792
H -2.3199 -2.3679 -3.9176
C -1.6069 -0.0611 -1.7969
C 1.5156 -0.7516 4.4761
H -0.2010 1.2978 -2.5288
H 2.5132 -0.6790 -0.2314

Rotational constants (GHz): 1.518, 0.375, 0.359

**CC#C[C@@H]1C=C[C@@H](C(C)C)C=C1, C12H16**

28
CC#C[C@@H]1C=C[C@@H](C(C)C)C=C1
H -4.1469 1.7711 0.9640
C -0.8575 1.1110 0.0083
C -0.3430 0.2762 1.1423
C 1.0841 -1.1708 -0.3206
C -2.4009 1.0797 -0.1061
H -0.5952 2.1570 0.2140
H 5.5928 -2.2915 -0.3319
H 5.6502 -0.6151 -0.8767
H -0.5022 1.3169 -2.1582
H 0.7343 -2.1906 -0.5244
C 5.2156 -1.2887 -0.1404
C -2.9287 -0.3305 -0.3344
C 0.6314 -0.2840 -1.4505
C 3.7573 -1.2582 -0.2093
H -2.8865 1.1328 2.0088
H -2.7039 -0.9672 0.5224
C -0.2223 0.7254 -1.2930
H -2.6986 2.7294 1.2781
H 0.8476 -1.2872 1.8721
C 2.5523 -1.2287 -0.2599
H -0.6917 0.5251 2.1372
H 5.5592 -0.9783 0.8447
H -2.4797 -0.7857 -1.2166
H -4.0102 -0.3164 -0.4694
H 1.0470 -0.4999 -2.4263
C 0.5133 -0.7348 1.0031
H -2.6502 1.6854 -0.9836
C -3.0677 1.7176 1.1064

Rotational constants (GHz): 2.656, 0.407, 0.393